Electron affinities of radicals, computed (isolated molecules, 298.15 K, ±0.02 eV)

{"radical": "CC(C)[CH]S(=O)(=O)NCBr", "anion": "CC(C)[CH-]S(=O)(=O)NCBr", "electron_affinity_ev": 2.188}